# Conformers (calculated, gas phase, atoms numbered as in the SMILES, hydrogens last, machine-learned potential, ±0.1 kcal/mol)

## CO[C@H](O)C[C@@H]1NCS[C@H]1C(C)C

conformer	shape	energy above the lowest (kcal/mol)
1	C1-O2-C3-O4 -62°; O2-C3-O4-H18 -159°; O2-C3-C5-C6 -176°; C3-C5-C6-N7 -62°; S9-C10-C11-C12 -174°; hydrogen bond O4-H···N7 1.92 Å	0.00
2	C1-O2-C3-O4 -62°; O2-C3-O4-H18 -118°; O2-C3-C5-C6 166°; C3-C5-C6-N7 -77°; S9-C10-C11-C12 -62°; hydrogen bond O4-H···N7 1.94 Å	0.21
3	C1-O2-C3-O4 -69°; O2-C3-O4-H18 -63°; O2-C3-C5-C6 -64°; C3-C5-C6-N7 -59°; S9-C10-C11-C12 -60°	0.28
4	C1-O2-C3-O4 -69°; O2-C3-O4-H18 -62°; O2-C3-C5-C6 -63°; C3-C5-C6-N7 -65°; S9-C10-C11-C12 63°	0.35
5	C1-O2-C3-O4 -66°; O2-C3-O4-H18 -67°; O2-C3-C5-C6 -54°; C3-C5-C6-N7 79°; S9-C10-C11-C12 -62°; hydrogen bond N7-H···O2 2.19 Å	0.86

## CO[C@H](O)C[C@@H]1NCS[C@@H]1C(C)C

conformer	shape	energy above the lowest (kcal/mol)
1	C1-O2-C3-O4 -66°; O2-C3-O4-H18 -61°; O2-C3-C5-C6 -168°; C3-C5-C6-N7 -65°; S9-C10-C11-C12 -180°; hydrogen bond N7-H···O4 2.25 Å	0.00
2	C1-O2-C3-O4 -66°; O2-C3-O4-H18 -67°; O2-C3-C5-C6 64°; C3-C5-C6-N7 -67°; S9-C10-C11-C12 -180°; hydrogen bond N7-H···O2 2.15 Å	0.03
3	C1-O2-C3-O4 68°; O2-C3-O4-H18 56°; O2-C3-C5-C6 -168°; C3-C5-C6-N7 -71°; S9-C10-C11-C12 -179°; hydrogen bond N7-H···O4 2.17 Å	0.76
4	C1-O2-C3-O4 -63°; O2-C3-O4-H18 -58°; O2-C3-C5-C6 90°; C3-C5-C6-N7 65°; S9-C10-C11-C12 172°; hydrogen bond N7-H···O4 2.23 Å	1.25
5	C1-O2-C3-O4 -64°; O2-C3-O4-H18 85°; O2-C3-C5-C6 -50°; C3-C5-C6-N7 -53°; S9-C10-C11-C12 57°	1.71

## CC(C)(C)CCCc1ccc([N+](=O)[O-])cc1

conformer	shape	energy above the lowest (kcal/mol)
1	C1-C2-C5-C6 180°; C2-C5-C6-C7 -179°; C5-C6-C7-C8 -64°; C6-C7-C8-C9 -73°; C10-C11-N12-O13 0°	0.00
2	C1-C2-C5-C6 180°; C2-C5-C6-C7 178°; C5-C6-C7-C8 -64°; C6-C7-C8-C9 -72°; C10-C11-N12-O13 -179°	0.00
3	C1-C2-C5-C6 -180°; C2-C5-C6-C7 -180°; C5-C6-C7-C8 -180°; C6-C7-C8-C9 -89°; C10-C11-N12-O13 -180°	0.02
4	C1-C2-C5-C6 180°; C2-C5-C6-C7 180°; C5-C6-C7-C8 177°; C6-C7-C8-C9 -171°; C10-C11-N12-O13 0°	1.04

## C=C(F)CO/C=C/N

conformer	shape	energy above the lowest (kcal/mol)
1	C1-C2-C4-O5 1°; C2-C4-O5-C6 179°; C4-O5-C6-C7 3°; C6-C7-N8-H15 10°	0.00
2	C1-C2-C4-O5 -4°; C2-C4-O5-C6 -83°; C4-O5-C6-C7 9°; C6-C7-N8-H15 -132°	0.52
3	C1-C2-C4-O5 -6°; C2-C4-O5-C6 -82°; C4-O5-C6-C7 -144°; C6-C7-N8-H15 -14°	0.71
4	C1-C2-C4-O5 -116°; C2-C4-O5-C6 -177°; C4-O5-C6-C7 -5°; C6-C7-N8-H15 -10°	0.74

16
C=C(F)CO/C=C/N conformer 1, 0.00 kcal/mol
C -2.2519 2.0590 0.6470
C -0.9458 1.9756 0.8242
F -0.2583 2.9733 1.4173
C -0.0197 0.8705 0.4478
O -0.7550 -0.1428 -0.1845
C -0.0261 -1.2211 -0.6036
C 1.2818 -1.4282 -0.4288
N 1.9299 -2.6349 -0.7722
H -2.7644 1.2413 0.1704
H -2.7968 2.9300 0.9731
H 0.4746 0.4909 1.3493
H 0.7570 1.2643 -0.2175
H -0.6608 -1.9445 -1.0953
H 1.9141 -0.7069 0.0666
H 1.3375 -3.2512 -1.3088
H 2.7839 -2.4755 -1.2852

16
C=C(F)CO/C=C/N conformer 2, 0.52 kcal/mol
C 1.8998 0.9343 -0.7215
C 0.7554 1.5926 -0.6764
F 0.4150 2.4586 -1.6551
C -0.3083 1.5550 0.3765
O -0.0492 0.6231 1.3949
C -0.4000 -0.6809 1.1501
C -0.8185 -1.2068 -0.0031
N -1.3167 -2.5223 -0.1222
H 2.1383 0.2511 0.0765
H 2.5849 1.0743 -1.5419
H -1.2772 1.3634 -0.0949
H -0.3563 2.5323 0.8563
H -0.3232 -1.2687 2.0540
H -0.8599 -0.6277 -0.9139
H -0.9031 -3.0159 -0.8992
H -1.1812 -3.0626 0.7199

16
C=C(F)CO/C=C/N conformer 3, 0.71 kcal/mol
C -0.6323 -1.2267 -2.1408
C 0.3621 -0.3558 -2.1594
F 0.6769 0.3115 -3.2892
C 1.2802 0.0349 -1.0429
O 0.9053 -0.5387 0.1869
C -0.0921 0.1618 0.8325
C -0.0833 0.2566 2.1614
N -1.1430 0.7525 2.9362
H -0.8472 -1.7527 -1.2254
H -1.2145 -1.4186 -3.0276
H 1.3159 1.1266 -0.9773
H 2.2865 -0.3178 -1.2686
H -0.8941 0.5446 0.2103
H 0.7478 -0.1573 2.7156
H -1.8373 1.2423 2.3926
H -0.8308 1.3369 3.6957

16
C=C(F)CO/C=C/N conformer 4, 0.74 kcal/mol
C -1.7070 1.0732 2.5845
C -1.7458 0.4634 1.4092
F -2.9244 0.2137 0.8131
C -0.5871 -0.0438 0.6304
O -0.5107 0.6763 -0.5811
C 0.4767 0.2730 -1.4351
C 1.4131 -0.6531 -1.2074
N 2.4837 -0.9130 -2.0929
H -0.7532 1.2744 3.0432
H -2.6126 1.3741 3.0860
H -0.7234 -1.1101 0.4191
H 0.3258 0.0853 1.2176
H 0.4398 0.8352 -2.3576
H 1.4554 -1.2101 -0.2836
H 2.3731 -0.4383 -2.9771
H 2.5968 -1.9003 -2.2683

## Nc1ccc(C(=O)C(=O)CF)cc1

conformer	shape	energy above the lowest (kcal/mol)
1	H14-N1-C2-C3 -161°; C4-C5-C6-O7 -6°; C5-C6-C8-O9 -24°; C6-C8-C10-F11 -177°	0.00
2	H14-N1-C2-C3 -23°; C4-C5-C6-O7 0°; C5-C6-C8-O9 -53°; C6-C8-C10-F11 -42°	0.77

## CCNC(=O)OCBr

conformer	shape	energy above the lowest (kcal/mol)
1	C1-C2-N3-C4 -81°; C2-N3-C4-O5 177°; N3-C4-O6-C7 -171°; C4-O6-C7-Br8 87°	0.00
2	C1-C2-N3-C4 176°; C2-N3-C4-O5 172°; N3-C4-O6-C7 175°; C4-O6-C7-Br8 -88°	0.27
3	C1-C2-N3-C4 -81°; C2-N3-C4-O5 -7°; N3-C4-O6-C7 178°; C4-O6-C7-Br8 179°	0.81
4	C1-C2-N3-C4 -135°; C2-N3-C4-O5 3°; N3-C4-O6-C7 -179°; C4-O6-C7-Br8 168°	1.32
5	C1-C2-N3-C4 -161°; C2-N3-C4-O5 8°; N3-C4-O6-C7 -179°; C4-O6-C7-Br8 -178°	1.32

16
CCNC(=O)OCBr conformer 1, 0.00 kcal/mol
C 2.2213 0.0054 0.2511
C 1.2605 -0.6964 -0.6940
N 0.2470 0.1888 -1.2437
C -0.8875 0.5740 -0.6273
O -1.7019 1.3494 -1.0625
O -1.0031 -0.0416 0.5948
C -2.2327 0.1446 1.2231
Br -3.5222 -1.2040 0.6616
H 2.9696 -0.6956 0.6187
H 1.6832 0.4127 1.1047
H 2.7350 0.8216 -0.2548
H 0.7576 -1.5157 -0.1870
H 1.7990 -1.1201 -1.5398
H 0.4271 0.6775 -2.1013
H -2.6700 1.1028 0.9732
H -2.0828 -0.0035 2.2833

16
CCNC(=O)OCBr conformer 2, 0.27 kcal/mol
C 1.9583 -1.7721 0.6116
C 0.6373 -1.1127 0.2715
N 0.8257 0.3270 0.1774
C -0.1233 1.2167 -0.1751
O -0.0248 2.4176 -0.1363
O -1.2389 0.5579 -0.6278
C -2.3226 1.3824 -0.9214
Br -3.4293 1.6804 0.6548
H 2.7031 -1.5662 -0.1557
H 2.3386 -1.4151 1.5687
H 1.8300 -2.8496 0.6838
H -0.1118 -1.3464 1.0293
H 0.2638 -1.4823 -0.6811
H 1.6438 0.7398 0.5881
H -2.9459 0.8606 -1.6337
H -2.0040 2.3620 -1.2541

16
CCNC(=O)OCBr conformer 3, 0.81 kcal/mol
C -0.4782 -0.6723 2.3523
C 0.7136 -0.9175 1.4424
N 0.8439 0.0783 0.3954
C 0.0990 0.0008 -0.7242
O -0.6344 -0.9099 -1.0337
O 0.2961 1.1054 -1.4985
C -0.4323 1.0620 -2.7074
Br -0.0634 2.7008 -3.6415
H -1.4017 -0.7000 1.7773
H -0.4009 0.2979 2.8416
H -0.5296 -1.4413 3.1219
H 0.6225 -1.8865 0.9564
H 1.6419 -0.9163 2.0109
H 1.3278 0.9402 0.5683
H -1.4994 1.0163 -2.5254
H -0.1049 0.2421 -3.3357

16
CCNC(=O)OCBr conformer 4, 1.32 kcal/mol
C 1.6946 -2.1617 -0.2846
C 1.5932 -0.6842 0.0445
N 0.2425 -0.3233 0.4264
C -0.3684 0.7787 -0.0492
O 0.0718 1.5565 -0.8633
O -1.6028 0.9042 0.5203
C -2.3154 2.0277 0.0497
Br -4.1355 1.8317 0.6391
H 2.7169 -2.4175 -0.5567
H 1.0387 -2.4164 -1.1146
H 1.4153 -2.7736 0.5732
H 1.8419 -0.0721 -0.8185
H 2.2902 -0.4247 0.8436
H -0.2364 -0.8407 1.1413
H -1.9311 2.9451 0.4811
H -2.3155 2.0703 -1.0323